**Computed geometry (isolated molecules, Å, at the energy minimum)**

25
C11H12OS
H 2.563 -0.325 -2.461
H 2.219 1.024 0.344
H -1.397 -2.632 3.777
C 1.813 0.407 -0.435
O -0.477 1.516 -2.171
C -0.769 -2.156 1.780
C -2.072 0.266 2.158
H -1.431 0.738 0.155
H -0.263 -3.101 1.633
C -1.409 -1.892 2.989
C 1.764 0.162 -1.905
H 0.304 -2.496 -0.590
C -0.779 -1.214 0.757
H 1.323 3.546 -3.292
C 1.791 2.732 -2.744
H 1.837 2.966 -1.682
H -2.564 -0.476 4.114
S 0.768 1.271 -2.949
C -1.433 0.004 0.953
H -2.581 1.209 2.300
C -0.099 -1.481 -0.562
H 2.784 2.528 -3.143
C 0.988 -0.514 -0.825
H -0.817 -1.399 -1.380
C -2.063 -0.681 3.179

Structure: C[S@](=O)[C@H]1C=C1Cc1ccccc1

25
C11H12OS
C 1.564 -0.612 -0.285
C -2.542 -0.677 -2.465
H 1.466 -0.601 -2.396
H 2.402 -0.571 3.830
C 1.092 -0.018 -1.555
C 1.768 0.304 3.694
O 0.958 2.008 1.860
C -3.205 0.193 -1.608
C 2.246 -1.442 0.439
S 1.972 0.930 2.024
H -2.984 1.674 -0.068
C -0.417 0.061 -1.584
H -0.637 -1.423 -3.116
H -0.521 1.549 -0.032
H 2.063 1.096 4.377
C 1.328 -0.520 1.190
H -4.285 0.247 -1.620
H -3.103 -1.304 -3.144
H 0.718 0.054 3.840
H 2.931 -2.261 0.537
C -2.474 0.995 -0.737
C -1.086 0.932 -0.722
C -1.152 -0.743 -2.449
H 1.513 0.987 -1.631
H 0.385 -0.859 1.620

Structure: C[S@](=O)[C@@H]1C=C1Cc1ccccc1

22
C10H10OS
H 0.650 1.426 0.725
H -0.933 0.943 -2.044
C 2.810 -1.738 1.280
C -3.612 1.436 -1.419
H 3.996 -0.514 2.586
H 2.626 1.513 2.232
C 1.713 -1.787 0.435
C 3.141 -0.548 1.926
C 0.940 -0.640 0.230
O -1.835 2.266 0.334
C -1.218 0.253 -1.249
H -4.417 1.981 -0.934
H 3.409 -2.624 1.439
S -2.426 0.988 -0.146
C -0.212 -0.664 -0.635
H -3.994 0.531 -1.888
H -3.111 2.074 -2.145
H 1.448 -2.706 -0.071
C 1.272 0.553 0.878
H -1.516 -2.102 -1.867
C 2.372 0.593 1.726
C -1.103 -1.234 -1.392

Structure: C[S@](=O)[C@@H]1C=C1c1ccccc1